Computed conformers of CC[C@@H]1N[C@H]1c1ccco1 (gas phase, atoms numbered as in the SMILES, hydrogens last, machine-learned potential, ±0.004 eV):

conformer	shape	ΔE (eV)
1	C1-C2-C3-N4 -81°; N4-C5-C6-C7 -142°	0.000
2	C1-C2-C3-N4 156°; N4-C5-C6-C7 -143°	0.009
3	C1-C2-C3-N4 44°; N4-C5-C6-C7 -142°	0.034
4	C1-C2-C3-N4 160°; N4-C5-C6-C7 -3°	0.060
5	C1-C2-C3-N4 -77°; N4-C5-C6-C7 -3°	0.066